Conformers (computed, gas phase, atoms numbered as in the SMILES, hydrogens last, from a machine-learned potential, ±0.4 kJ/mol):

**O=C[C@H](CCc1ccccc1)c1ccc(Cl)cc1**

| conformer | shape | energy above the lowest (kJ/mol) |
| --- | --- | --- |
| 1 | O1-C2-C3-C4 13°; C2-C3-C4-C5 66°; C3-C4-C5-C6 55°; C4-C5-C6-C7 -109°; C2-C3-C12-C13 55° | 0.0 |
| 2 | O1-C2-C3-C4 -104°; C2-C3-C4-C5 -180°; C3-C4-C5-C6 -59°; C4-C5-C6-C7 112°; C2-C3-C12-C13 73° | 2.7 |
| 3 | O1-C2-C3-C4 7°; C2-C3-C4-C5 172°; C3-C4-C5-C6 179°; C4-C5-C6-C7 81°; C2-C3-C12-C13 -123° | 3.3 |
| 4 | O1-C2-C3-C4 12°; C2-C3-C4-C5 70°; C3-C4-C5-C6 -178°; C4-C5-C6-C7 90°; C2-C3-C12-C13 59° | 3.4 |
| 5 | O1-C2-C3-C4 -108°; C2-C3-C4-C5 69°; C3-C4-C5-C6 64°; C4-C5-C6-C7 -100°; C2-C3-C12-C13 -103° | 3.9 |

**O=C[C@H](CCl)C(F)F**

| conformer | shape | energy above the lowest (kJ/mol) |
| --- | --- | --- |
| 1 | O1-C2-C3-C4 -11°; C2-C3-C4-Cl5 172°; C2-C3-C6-F7 56° | 0.0 |
| 2 | O1-C2-C3-C4 -23°; C2-C3-C4-Cl5 -69°; C2-C3-C6-F7 -56° | 3.1 |
| 3 | O1-C2-C3-C4 174°; C2-C3-C4-Cl5 66°; C2-C3-C6-F7 -172° | 3.5 |
| 4 | O1-C2-C3-C4 8°; C2-C3-C4-Cl5 77°; C2-C3-C6-F7 -57° | 8.7 |
| 5 | O1-C2-C3-C4 148°; C2-C3-C4-Cl5 -47°; C2-C3-C6-F7 -169° | 11.5 |

**O=C[C@H](CCl)C1CC1**

| conformer | shape | energy above the lowest (kJ/mol) |
| --- | --- | --- |
| 1 | O1-C2-C3-C4 3°; C2-C3-C4-Cl5 171°; C2-C3-C6-C7 -147° | 0.0 |
| 2 | O1-C2-C3-C4 -140°; C2-C3-C4-Cl5 61°; C2-C3-C6-C7 -82° | 1.9 |
| 3 | O1-C2-C3-C4 -91°; C2-C3-C4-Cl5 -61°; C2-C3-C6-C7 -151° | 3.1 |
| 4 | O1-C2-C3-C4 33°; C2-C3-C4-Cl5 69°; C2-C3-C6-C7 49° | 5.1 |
| 5 | O1-C2-C3-C4 2°; C2-C3-C4-Cl5 158°; C2-C3-C6-C7 67° | 7.3 |

**O=C[C@H](CCl)C1CCC1**

| conformer | shape | energy above the lowest (kJ/mol) |
| --- | --- | --- |
| 1 | O1-C2-C3-C4 136°; C2-C3-C4-Cl5 -63°; C2-C3-C6-C7 -70° | 0.0 |
| 2 | O1-C2-C3-C4 5°; C2-C3-C4-Cl5 169°; C2-C3-C6-C7 -58° | 1.2 |
| 3 | O1-C2-C3-C4 115°; C2-C3-C4-Cl5 64°; C2-C3-C6-C7 -171° | 1.5 |
| 4 | O1-C2-C3-C4 -153°; C2-C3-C4-Cl5 60°; C2-C3-C6-C7 51° | 4.5 |
| 5 | O1-C2-C3-C4 114°; C2-C3-C4-Cl5 164°; C2-C3-C6-C7 -62° | 5.6 |

**O=C[C@H](CCl)CCF**

| conformer | shape | energy above the lowest (kJ/mol) |
| --- | --- | --- |
| 1 | O1-C2-C3-C4 137°; C2-C3-C4-Cl5 -68°; C2-C3-C6-C7 177°; C3-C6-C7-F8 53° | 0.0 |
| 2 | O1-C2-C3-C4 -12°; C2-C3-C4-Cl5 177°; C2-C3-C6-C7 72°; C3-C6-C7-F8 -57° | 0.5 |
| 3 | O1-C2-C3-C4 145°; C2-C3-C4-Cl5 -61°; C2-C3-C6-C7 -152°; C3-C6-C7-F8 -60° | 2.3 |
| 4 | O1-C2-C3-C4 112°; C2-C3-C4-Cl5 61°; C2-C3-C6-C7 -70°; C3-C6-C7-F8 -61° | 3.0 |
| 5 | O1-C2-C3-C4 138°; C2-C3-C4-Cl5 67°; C2-C3-C6-C7 68°; C3-C6-C7-F8 70° | 3.9 |

**O=C[C@H](CCl)Cc1ccc([N+](=O)[O-])cc1**

| conformer | shape | energy above the lowest (kJ/mol) |
| --- | --- | --- |
| 1 | O1-C2-C3-C4 140°; C2-C3-C4-Cl5 -64°; C2-C3-C6-C7 -175°; C3-C6-C7-C8 -100°; C9-C10-N11-O12 179° | 0.0 |
| 2 | O1-C2-C3-C4 1°; C2-C3-C4-Cl5 173°; C2-C3-C6-C7 70°; C3-C6-C7-C8 -82°; C9-C10-N11-O12 0° | 1.4 |
| 3 | O1-C2-C3-C4 108°; C2-C3-C4-Cl5 167°; C2-C3-C6-C7 -74°; C3-C6-C7-C8 -80°; C9-C10-N11-O12 0° | 4.1 |
| 4 | O1-C2-C3-C4 8°; C2-C3-C4-Cl5 171°; C2-C3-C6-C7 -65°; C3-C6-C7-C8 -77°; C9-C10-N11-O12 0° | 5.2 |
| 5 | O1-C2-C3-C4 -110°; C2-C3-C4-Cl5 -64°; C2-C3-C6-C7 -177°; C3-C6-C7-C8 77°; C9-C10-N11-O12 180° | 6.0 |